Calculated conformers of COC(=O)c1nc(S(C)(=O)=O)ncc1C(=O)O (gas phase, atoms numbered as in the SMILES, hydrogens last, ±0.1 kcal/mol):

conformer: shape, relative energy (kcal/mol)
1: C1-O2-C3-O4 5°; O2-C3-C5-N6 -94°; N6-C7-S8-C9 -8°; C13-C14-C15-O16 179°; C14-C15-O17-H25 -180°, 0.00
2: C1-O2-C3-O4 5°; O2-C3-C5-N6 -94°; N6-C7-S8-C9 0°; C13-C14-C15-O16 179°; C14-C15-O17-H25 -180°, 0.00
3: C1-O2-C3-O4 3°; O2-C3-C5-N6 -84°; N6-C7-S8-C9 179°; C13-C14-C15-O16 170°; C14-C15-O17-H25 179°, 0.51
4: C1-O2-C3-O4 1°; O2-C3-C5-N6 35°; N6-C7-S8-C9 -180°; C13-C14-C15-O16 -22°; C14-C15-O17-H25 6°; hydrogen bond O17-H···O4 1.66 Å, 0.93
5: C1-O2-C3-O4 1°; O2-C3-C5-N6 69°; N6-C7-S8-C9 178°; C13-C14-C15-O16 21°; C14-C15-O17-H25 -179°, 0.98